Tautomeric equilibria (computed, gas phase, 298.15 K, ±0.03 eV)

tautomer A: tautomer B | ΔH (A to B) (eV) | ΔG (A to B) (eV)
CC(C)(C)C1(SC(Br)c2ccccc2O)C(=[N+]([O-])O)N1C(=N)O: CC(C)(C)C1(SC(Br)c2ccccc2O)C([N+](=O)[O-])N1C(N)=O | -1.821 | -1.815
CC(C)(C)C1(SC(Br)C2=CC=CCC2=O)C(=[N+]([O-])O)N1C(N)=O: CC(C)(C)C1(SC(Br)c2ccccc2O)C([N+](=O)[O-])N1C(N)=O | -1.879 | -1.794
CC(C)(C)C1(SC(Br)c2ccccc2O)C([N+](=O)[O-])N1C(=N)O: CC(C)(C)C1(SC(Br)c2ccccc2O)C([N+](=O)[O-])N1C(N)=O | -0.909 | -0.867
CC(C)(C)C1(SC(Br)C2=CC=CCC2=O)C(=[N+]([O-])O)N1C(=N)O: CC(C)(C)C1(SC(Br)c2ccccc2O)C([N+](=O)[O-])N1C(N)=O | -2.481 | -2.396
CC(C)(C)C12COC(=C(N)O)CC1CCS2: CC(C)(C)C12COC(C(N)=O)CC1CCS2 | -1.065 | -1.078
CC(C)(C)C12COC(C(=N)O)CC1CCS2: CC(C)(C)C12COC(C(N)=O)CC1CCS2 | -0.588 | -0.636
CC(C)(C)C12NCSCC1CCCC2C(=N)O: CC(C)(C)C12NCSCC1CCCC2C(N)=O | -0.555 | -0.576
CC(C)(C)C12NCSCC1CCCC2=C(N)O: CC(C)(C)C12NCSCC1CCCC2C(N)=O | -0.568 | -0.580
CC(C)(C)C1CC(=C(O)O)CCC1O: CC(C)(C)C1CC(C(=O)O)CCC1O | -1.153 | -1.106